Effects of one substituent, computed (isolated molecules, 298.15 K, from a machine-learned potential, ±0.5 kcal/mol)

Bond dissociation enthalpy

| substituent | molecule | product | bond dissociation enthalpy (kcal/mol) |
| --- | --- | --- | --- |
| H | CNS(=O)(=O)CC(F)(F)F | C[N]S(=O)(=O)CC(F)(F)F + [H] | 100.7 |
| tert-butyl | CC(C)(C)CNS(=O)(=O)CC(F)(F)F | CC(C)(C)C[N]S(=O)(=O)CC(F)(F)F + [H] | 101.1 |
| isopropyl | CC(C)CNS(=O)(=O)CC(F)(F)F | CC(C)C[N]S(=O)(=O)CC(F)(F)F + [H] | 101.2 |
| ethyl | CCCNS(=O)(=O)CC(F)(F)F | CCC[N]S(=O)(=O)CC(F)(F)F + [H] | 101.2 |
| mercapto | O=S(=O)(CC(F)(F)F)NCS | O=S(=O)(CC(F)(F)F)[N]CS + [H] | 101.6 |
| hydroxymethyl | O=S(=O)(CC(F)(F)F)NCCO | O=S(=O)(CC(F)(F)F)[N]CCO + [H] | 101.7 |
| methyl | CCNS(=O)(=O)CC(F)(F)F | CC[N]S(=O)(=O)CC(F)(F)F + [H] | 102.0 |
| vinyl | C=CCNS(=O)(=O)CC(F)(F)F | C=CC[N]S(=O)(=O)CC(F)(F)F + [H] | 102.3 |
| cyclopropyl | O=S(=O)(CC(F)(F)F)NCC1CC1 | O=S(=O)(CC(F)(F)F)[N]CC1CC1 + [H] | 102.3 |
| methylthio | CSCNS(=O)(=O)CC(F)(F)F | CSC[N]S(=O)(=O)CC(F)(F)F + [H] | 102.4 |
| amino | NCNS(=O)(=O)CC(F)(F)F | NC[N]S(=O)(=O)CC(F)(F)F + [H] | 102.6 |
| carbamoyl | NC(=O)CNS(=O)(=O)CC(F)(F)F | NC(=O)C[N]S(=O)(=O)CC(F)(F)F + [H] | 103.1 |
| phenyl | O=S(=O)(CC(F)(F)F)NCc1ccccc1 | O=S(=O)(CC(F)(F)F)[N]Cc1ccccc1 + [H] | 103.5 |
| benzyl | O=S(=O)(CC(F)(F)F)NCCc1ccccc1 | O=S(=O)(CC(F)(F)F)[N]CCc1ccccc1 + [H] | 103.8 |
| trifluoromethyl | O=S(=O)(CC(F)(F)F)NCC(F)(F)F | O=S(=O)(CC(F)(F)F)[N]CC(F)(F)F + [H] | 104.0 |
| aminomethyl | NCCNS(=O)(=O)CC(F)(F)F | NCC[N]S(=O)(=O)CC(F)(F)F + [H] | 104.1 |
| ethynyl | C#CCNS(=O)(=O)CC(F)(F)F | C#CC[N]S(=O)(=O)CC(F)(F)F + [H] | 104.4 |
| cyano | N#CCNS(=O)(=O)CC(F)(F)F | N#CC[N]S(=O)(=O)CC(F)(F)F + [H] | 104.7 |
| methoxy | COCNS(=O)(=O)CC(F)(F)F | COC[N]S(=O)(=O)CC(F)(F)F + [H] | 105.2 |
| dimethylamino | CN(C)CNS(=O)(=O)CC(F)(F)F | CN(C)C[N]S(=O)(=O)CC(F)(F)F + [H] | 105.2 |
| acetoxy | CC(=O)OCNS(=O)(=O)CC(F)(F)F | CC(=O)OC[N]S(=O)(=O)CC(F)(F)F + [H] | 105.6 |
| carboxy | O=C(O)CNS(=O)(=O)CC(F)(F)F | O=C(O)C[N]S(=O)(=O)CC(F)(F)F + [H] | 105.6 |
| formyl | O=CCNS(=O)(=O)CC(F)(F)F | O=CC[N]S(=O)(=O)CC(F)(F)F + [H] | 105.7 |
| methylsulfonyl | CS(=O)(=O)CNS(=O)(=O)CC(F)(F)F | CS(=O)(=O)C[N]S(=O)(=O)CC(F)(F)F + [H] | 106.0 |
| hydroxy | O=S(=O)(CC(F)(F)F)NCO | O=S(=O)(CC(F)(F)F)[N]CO + [H] | 106.0 |
| acetamido | CC(=O)NCNS(=O)(=O)CC(F)(F)F | CC(=O)NC[N]S(=O)(=O)CC(F)(F)F + [H] | 106.1 |
| methoxycarbonyl | COC(=O)CNS(=O)(=O)CC(F)(F)F | COC(=O)C[N]S(=O)(=O)CC(F)(F)F + [H] | 106.3 |
| acetyl | CC(=O)CNS(=O)(=O)CC(F)(F)F | CC(=O)C[N]S(=O)(=O)CC(F)(F)F + [H] | 106.5 |
| chloro | O=S(=O)(CC(F)(F)F)NCCl | O=S(=O)(CC(F)(F)F)[N]CCl + [H] | 107.1 |
| bromo | O=S(=O)(CC(F)(F)F)NCBr | O=S(=O)(CC(F)(F)F)[N]CBr + [H] | 107.3 |
| fluoro | O=S(=O)(CC(F)(F)F)NCF | O=S(=O)(CC(F)(F)F)[N]CF + [H] | 107.5 |
| nitro | O=[N+]([O-])CNS(=O)(=O)CC(F)(F)F | O=[N+]([O-])C[N]S(=O)(=O)CC(F)(F)F + [H] | 108.3 |

Deprotonation enthalpy

| substituent | molecule | product | deprotonation enthalpy (kcal/mol) |
| --- | --- | --- | --- |
| nitro | O=C(NCC1CC1)OC[N+](=O)[O-] | O=C(NCC1CC1)O[CH-][N+](=O)[O-] | 354.5 |
| formyl | O=CCOC(=O)NCC1CC1 | O=C[CH-]OC(=O)NCC1CC1 | 359.3 |
| acetyl | CC(=O)COC(=O)NCC1CC1 | CC(=O)[CH-]OC(=O)NCC1CC1 | 362.3 |
| methylsulfonyl | CS(=O)(=O)COC(=O)NCC1CC1 | CS(=O)(=O)[CH-]OC(=O)NCC1CC1 | 365.4 |
| carboxy | O=C(O)COC(=O)NCC1CC1 | O=C(O)[CH-]OC(=O)NCC1CC1 | 366.2 |
| cyano | N#CCOC(=O)NCC1CC1 | N#C[CH-]OC(=O)NCC1CC1 | 368.2 |
| methoxycarbonyl | COC(=O)COC(=O)NCC1CC1 | COC(=O)[CH-]OC(=O)NCC1CC1 | 368.8 |
| carbamoyl | NC(=O)COC(=O)NCC1CC1 | NC(=O)[CH-]OC(=O)NCC1CC1 | 373.3 |